Calculated effects of one substituent (gas phase, 298.15 K, from a machine-learned potential, ±0.02 eV)

Bond dissociation enthalpy

substituent: molecule | product | bond dissociation enthalpy (eV)
mercapto: CC(CS)N[N+](=O)[O-] | C[CH]N[N+](=O)[O-] + [CH2]S | 3.415
acetoxy: CC(=O)OCC(C)N[N+](=O)[O-] | [CH2]OC(C)=O + C[CH]N[N+](=O)[O-] | 3.667
carbamoyl: CC(CC(N)=O)N[N+](=O)[O-] | C[CH]N[N+](=O)[O-] + [CH2]C(N)=O | 3.608
fluoro: CC(CF)N[N+](=O)[O-] | C[CH]N[N+](=O)[O-] + [CH2]F | 3.728
vinyl: C=CCC(C)N[N+](=O)[O-] | [CH2]C=C + C[CH]N[N+](=O)[O-] | 3.045

formyl: CN(C)CS(=O)(=O)NCC=O | CN(C)CS(=O)(=O)N[CH]C=O + [H] | 3.553
amino: CN(C)CS(=O)(=O)NCN | CN(C)CS(=O)(=O)N[CH]N + [H] | 4.028
chloro: CN(C)CS(=O)(=O)NCCl | CN(C)CS(=O)(=O)N[CH]Cl + [H] | 4.173
ethyl: CCCNS(=O)(=O)CN(C)C | CC[CH]NS(=O)(=O)CN(C)C + [H] | 4.079
ethynyl: C#CCNS(=O)(=O)CN(C)C | C#C[CH]NS(=O)(=O)CN(C)C + [H] | 3.591

Proton affinity

substituent: molecule | product | proton affinity (eV)
methylthio: CSC(N)C(=O)NC[N+](=O)[O-] | CSC([NH3+])C(=O)NC[N+](=O)[O-] | 9.322
carbamoyl: NC(=O)C(N)C(=O)NC[N+](=O)[O-] | NC(=O)C([NH3+])C(=O)NC[N+](=O)[O-] | 9.236
methylsulfonyl: CS(=O)(=O)C(N)C(=O)NC[N+](=O)[O-] | CS(=O)(=O)C([NH3+])C(=O)NC[N+](=O)[O-] | 8.852
cyclobutyl: NC(C(=O)NC[N+](=O)[O-])C1CCC1 | [NH3+]C(C(=O)NC[N+](=O)[O-])C1CCC1 | 9.477
acetamido: CC(=O)NC(N)C(=O)NC[N+](=O)[O-] | CC(=O)NC([NH3+])C(=O)NC[N+](=O)[O-] | 9.315